**Isomers (calculated, gas phase, 298.15 K)**

C5H9FO4S (±0.02 eV):

isomer                       enthalpy above the lowest of these (eV)
C[S@@](=O)COC(=O)OCCF        1.211
CS(=O)(=O)COC(=O)CCF         0.676
COC(=O)C[C@@H](F)S(C)(=O)=O  0.624
COC(=O)[C@@H](F)CS(C)(=O)=O  0.624
CC(=O)OC[C@@H](F)S(C)(=O)=O  0.611
CS(=O)(=O)C[C@@H](F)CC(=O)O  0.000

C4H5NO4 (±0.018 eV):

isomer                  enthalpy above the lowest of these (eV)
C=CC(=O)OC[N+](=O)[O-]  1.885
O=CC[C@@H](N=O)C(=O)O   0.902
O=C/C(CC(=O)O)=N/O      0.000

C8H11FO3 (±0.01 eV):

isomer                      enthalpy above the lowest of these (eV)
C=C[C@@H](CC(=O)O)OC/C=C\F  0.039
C=C[C@@H](CC(=O)O)OC/C=C/F  0.000

C7H9O3P (±0.02 eV):

isomer                 enthalpy above the lowest of these (eV)
COC(=O)[P@@H]Cc1ccco1  4.317
O=C(O)C[P@@H]Cc1ccco1  3.727
CP(C)c1ccc(C(=O)O)o1   3.435
Cc1cccc(P(=O)(O)O)c1   0.036
O=P(O)(O)Cc1ccccc1     0.000